Geometry and vibrations, computed (gas phase, Å, at the energy minimum)

C=CC[C@@H](O)CN(C)C, C7H15NO:

24
C7H15NO
H 0.56 1.17 -1.00
O -0.77 -0.86 1.32
H -1.67 2.96 0.34
H 0.15 -1.20 -0.49
H 0.11 1.61 0.66
H 1.58 0.10 1.84
H -1.58 -0.39 1.05
C -1.88 2.46 -0.60
H 3.65 -2.25 0.28
C -1.82 0.37 -1.75
C 1.57 -0.58 0.98
H -2.88 0.49 -1.97
H 2.32 -0.23 0.26
C 1.90 -1.97 1.42
H 3.14 -3.67 1.34
H 1.21 -2.42 2.13
C 2.95 -2.67 0.99
C -0.10 0.92 -0.15
H -1.61 -0.69 -1.66
H -1.24 0.77 -2.60
H -2.94 2.54 -0.81
N -1.51 1.06 -0.51
C 0.19 -0.49 0.34
H -1.33 2.98 -1.40

Frequencies (harmonic, cm-1): 59, 61, 88, 130, 139, 240, 260, 265, 306, 372, 398, 402, 457, 496, 538, 568, 684, 859, 870, 915, 933, 959, 1026, 1036, 1069, 1070, 1083, 1118, 1126, 1168, 1194, 1215, 1267, 1301, 1311, 1312, 1319, 1333, 1378, 1399, 1445, 1454, 1466, 1470, 1476, 1493, 1495, 1507, 1511, 1519, 1694, 2946, 2953, 2958, 2990, 3026, 3069, 3080, 3081, 3089, 3129, 3135, 3140, 3171, 3233, 3709
Zero-point energy: 135.8 kcal/mol
Entropy at 298.15 K (vibrations below 60 cm^-1 counted as 60): 428.2 J/(mol K)
Rotational constants (GHz): 4.004, 0.677, 0.675

C=CO[C@@H](/C=C\O)C(C)C, C8H14O2:

24
C8H14O2
H -1.49 -1.41 -3.63
H -2.73 -0.81 1.42
O 0.45 -1.02 -0.92
C 0.92 2.22 0.87
H -0.40 -2.07 0.49
H 1.80 2.64 1.37
H 1.75 -1.11 1.31
O -1.21 -2.08 1.02
H 0.68 2.87 0.02
H -0.05 0.93 -1.30
C -0.14 -1.47 -2.06
H -1.87 1.11 0.30
C 1.49 -0.10 1.62
H 0.09 2.25 1.57
C -1.28 0.21 0.29
C 0.04 0.27 -0.43
H -1.67 -0.02 -2.41
C 1.20 0.79 0.42
C -1.78 -0.85 0.92
H 0.63 -0.16 2.28
C -1.15 -0.92 -2.73
H 0.33 -2.38 -2.38
H 2.08 0.79 -0.23
H 2.33 0.30 2.19

Frequencies (harmonic, cm-1): 77, 81, 94, 156, 176, 216, 236, 253, 261, 278, 349, 385, 439, 476, 573, 608, 656, 713, 745, 812, 839, 847, 896, 934, 960, 964, 980, 985, 998, 1027, 1098, 1124, 1180, 1216, 1228, 1253, 1333, 1337, 1355, 1379, 1383, 1406, 1415, 1424, 1445, 1453, 1497, 1501, 1513, 1522, 1682, 1714, 3024, 3033, 3038, 3040, 3107, 3112, 3118, 3124, 3181, 3189, 3205, 3212, 3277, 3724
Zero-point energy: 131.3 kcal/mol
Entropy at 298.15 K (vibrations below 60 cm^-1 counted as 60): 431.5 J/(mol K)
Rotational constants (GHz): 1.683, 1.057, 0.875

C#CC[C@@H](F)Cc1ccc(F)cc1, C11H10F2:

23
C11H10F2
H -1.47 -1.55 1.30
C 0.98 -1.61 -1.15
C 0.12 -2.08 0.01
C 0.60 1.86 2.18
C -0.50 0.27 0.71
F 0.97 -2.28 1.09
H -0.31 3.36 -0.72
F 0.87 4.08 1.46
C 0.19 -1.45 -2.37
C 0.43 2.83 1.22
H 0.26 -0.20 2.66
C -0.49 -1.33 -3.37
H -0.32 -3.06 -0.23
H 1.44 -0.66 -0.88
C 0.13 0.57 1.92
C -0.99 -1.12 0.42
H 1.77 -2.33 -1.32
H -1.07 -1.22 -4.25
H -1.13 1.06 -1.18
C -0.19 2.57 0.01
C -0.65 1.28 -0.24
H -1.72 -1.10 -0.38
H 1.08 2.10 3.11

Frequencies (harmonic, cm-1): 30, 51, 74, 111, 144, 180, 264, 324, 341, 372, 399, 422, 428, 438, 505, 512, 621, 645, 649, 660, 718, 770, 832, 834, 858, 861, 922, 958, 971, 979, 1012, 1036, 1056, 1115, 1132, 1179, 1198, 1233, 1246, 1265, 1310, 1321, 1340, 1362, 1393, 1412, 1451, 1478, 1482, 1554, 1644, 1660, 2178, 3054, 3060, 3071, 3107, 3110, 3184, 3194, 3216, 3218, 3460
Zero-point energy: 112.4 kcal/mol
Entropy at 298.15 K (vibrations below 60 cm^-1 counted as 60): 452.8 J/(mol K)
Rotational constants (GHz): 1.340, 0.483, 0.396

C=C(CO/C=C/C(F)F)c1ccc(C#N)cc1, C13H11F2NO:

28
C13H11F2NO
C -0.46 -0.11 -2.60
C 3.28 2.07 3.36
C -0.13 0.36 1.52
H -3.35 -0.80 1.07
F -1.40 -1.87 -5.32
C 2.12 1.49 2.74
C -2.49 -0.37 1.55
C 0.85 1.94 3.08
H 0.08 -0.56 -5.07
C 2.28 0.49 1.77
H -2.60 -0.06 2.58
H -1.25 1.74 2.73
H 1.29 -0.82 0.42
C -0.31 -1.47 -4.61
H 3.27 0.16 1.50
C -1.33 -0.25 0.90
C -1.19 -0.80 -0.49
C 1.16 -0.06 1.17
H -2.16 -1.14 -0.85
N 4.21 2.53 3.87
H -1.04 -2.16 -2.67
C -0.26 1.37 2.48
H 0.73 2.72 3.82
O -0.70 0.24 -1.33
F 0.62 -2.45 -4.76
C -0.65 -1.30 -3.18
H -0.07 0.73 -3.16
H -0.50 -1.64 -0.52

Frequencies (harmonic, cm-1): 20, 31, 37, 68, 93, 104, 110, 134, 160, 227, 242, 274, 305, 338, 394, 407, 445, 468, 487, 505, 541, 555, 591, 624, 636, 656, 686, 720, 763, 813, 822, 850, 862, 942, 973, 975, 980, 990, 1011, 1036, 1038, 1076, 1091, 1135, 1139, 1181, 1203, 1228, 1247, 1264, 1287, 1303, 1336, 1352, 1365, 1369, 1408, 1435, 1446, 1463, 1517, 1550, 1602, 1659, 1687, 1714, 2280, 3014, 3074, 3097, 3156, 3194, 3197, 3197, 3212, 3214, 3219, 3247
Zero-point energy: 133.1 kcal/mol
Entropy at 298.15 K (vibrations below 60 cm^-1 counted as 60): 535.1 J/(mol K)
Rotational constants (GHz): 0.910, 0.169, 0.148